Conformers (computed, isolated molecules, atoms numbered as in the SMILES, hydrogens last, machine-learned potential, ±0.004 eV)

O=S(=O)(Nc1cnc[nH]1)[C@@]12CCC[C@@H]1C[C@H](CCO)C2:

| conformer | shape | relative energy (eV) |
| --- | --- | --- |
| 1 | O1-S2-N4-C5 161°; S2-N4-C5-C6 136°; O1-S2-C10-C11 173°; C15-C16-C17-C18 65°; C16-C17-C18-O19 -179°; hydrogen bond N9-H···O3 2.22 Å | 0.000 |
| 2 | O1-S2-N4-C5 28°; S2-N4-C5-C6 140°; O1-S2-C10-C11 -177°; C15-C16-C17-C18 65°; C16-C17-C18-O19 -180°; hydrogen bond N9-H···O1 2.19 Å | 0.004 |
| 3 | O1-S2-N4-C5 -170°; S2-N4-C5-C6 -133°; O1-S2-C10-C11 -179°; C15-C16-C17-C18 169°; C16-C17-C18-O19 68°; hydrogen bond N9-H···O3 2.25 Å | 0.042 |
| 4 | O1-S2-N4-C5 45°; S2-N4-C5-C6 128°; O1-S2-C10-C11 -44°; C15-C16-C17-C18 64°; C16-C17-C18-O19 176° | 0.088 |
| 5 | O1-S2-N4-C5 170°; S2-N4-C5-C6 133°; O1-S2-C10-C11 56°; C15-C16-C17-C18 64°; C16-C17-C18-O19 -180°; hydrogen bond N9-H···O3 2.22 Å | 0.097 |

O=S(=O)(Nc1cnc[nH]1)[C@@]12CCC[C@H]1C[C@@H](CCO)C2:

| conformer | shape | relative energy (eV) |
| --- | --- | --- |
| 1 | O1-S2-N4-C5 15°; S2-N4-C5-C6 99°; O1-S2-C10-C11 -172°; C15-C16-C17-C18 -171°; C16-C17-C18-O19 -73°; hydrogen bond N9-H···O19 1.96 Å | 0.000 |
| 2 | O1-S2-N4-C5 -153°; S2-N4-C5-C6 -136°; O1-S2-C10-C11 -41°; C15-C16-C17-C18 -61°; C16-C17-C18-O19 -59°; hydrogen bond N9-H···O3 2.26 Å | 0.032 |
| 3 | O1-S2-N4-C5 27°; S2-N4-C5-C6 140°; O1-S2-C10-C11 -45°; C15-C16-C17-C18 -172°; C16-C17-C18-O19 60°; hydrogen bond N9-H···O1 2.20 Å | 0.040 |
| 4 | O1-S2-N4-C5 -99°; S2-N4-C5-C6 105°; O1-S2-C10-C11 -40°; C15-C16-C17-C18 72°; C16-C17-C18-O19 80°; hydrogen bond N9-H···O19 1.86 Å | 0.071 |
| 5 | O1-S2-N4-C5 21°; S2-N4-C5-C6 121°; O1-S2-C10-C11 -177°; C15-C16-C17-C18 -60°; C16-C17-C18-O19 -63° | 0.223 |